Fish of single atoms of C and N, C7N8, computed

Start (Å):
N 3.98 -0.04 -0.00
C 2.73 0.51 0.03
N 1.36 1.22 0.03
C 0.21 1.82 -0.05
N -0.90 1.23 -0.07
C -1.99 0.18 -0.03
N -2.96 -0.69 0.03
C -3.89 -1.35 0.01
N -3.95 -0.02 0.04
C -4.06 1.42 -0.02
N -2.90 0.51 -0.06
C -0.91 -1.28 -0.03
N 0.27 -1.80 -0.03
C 1.47 -1.17 0.05
N 2.76 -0.59 -0.10

Relaxed: C7N8
Energy released: 4933 kJ/mol, ±2%

Relaxed positions (Å):
N (4.21, 1.60, 0.17); C (3.05, 1.67, 0.14); N (1.72, 1.86, 0.15); C (0.97, 0.87, -0.15); N (-0.40, 1.09, -0.12); C (-1.40, 0.28, -0.06); N (-2.48, -1.97, 0.25); C (-3.76, -1.62, 0.14); N (-4.91, -1.49, 0.06); C (-3.65, 1.45, -0.33); N (-2.63, 0.87, -0.20); C (-1.46, -1.23, 0.16); N (-0.20, -1.83, 0.38); C (0.71, -1.22, -0.15); N (1.47, -0.39, -0.63)

Pair of linked rings of single atoms of Mg and O, Mg12O12

Start (Å):
O 3.83 0.06 -0.08
Mg 3.18 1.78 -0.01
O 1.73 3.02 -0.03
Mg -0.07 3.69 0.10
O -1.88 3.30 -0.01
Mg -3.02 1.83 0.05
O -3.59 0.11 0.08
Mg -3.09 -1.80 0.04
O -1.94 -3.28 -0.03
Mg -0.01 -3.63 -0.04
O 1.82 -3.14 -0.01
Mg 3.12 -1.91 -0.06
O 7.73 0.00 -0.05
Mg 6.98 0.08 1.83
O 5.58 0.08 3.07
Mg 3.87 -0.02 3.72
O 1.87 0.13 3.31
Mg 0.71 -0.04 1.79
O 0.23 0.16 -0.05
Mg 0.82 -0.01 -1.80
O 1.95 -0.03 -3.30
Mg 3.91 0.03 -3.67
O 5.56 0.07 -3.08
Mg 6.95 0.02 -1.79

Relaxed: Mg12O12
Energy released: 11.1 eV, ±2%

Pair of linked rings of single atoms of O, O24

Start (Å):
O (2.53, -0.03, 0.07); O (2.01, 1.16, -0.06); O (1.14, 2.01, 0.17); O (-0.02, 2.49, 0.06); O (-1.24, 2.07, 0.05); O (-2.07, 1.11, -0.06); O (-2.22, -0.01, -0.06); O (-2.04, -1.08, 0.02); O (-1.23, -2.15, -0.01); O (0.02, -2.26, -0.02); O (1.10, -1.94, 0.05); O (2.08, -1.13, -0.04); O (4.94, 0.08, -0.05); O (4.51, 0.01, 1.23); O (3.56, -0.04, 1.99); O (2.48, 0.00, 2.29); O (1.27, 0.12, 2.09); O (0.42, 0.07, 1.17); O (0.18, 0.00, -0.06); O (0.36, -0.08, -1.12); O (1.22, 0.02, -2.19); O (2.50, 0.07, -2.36); O (3.59, -0.01, -2.02); O (4.49, 0.03, -1.13)

Relaxed: 6 O3 and 3 O2
Energy released: 79.1 eV, ±2%

Heated to 2200 K, 1.5 ps at each temperature: 4 O3, 5 O2 and 2 O

Stick-man of single atoms of F and Li, Li8F12

Start (Å):
F (1.99, -0.05, 0.01); F (0.96, 1.77, -0.04); Li (-1.05, 1.79, 0.04); F (-2.02, 0.01, -0.02); F (-1.13, -1.82, -0.01); F (0.92, -1.74, 0.03); Li (0.02, -4.02, -0.04); Li (-0.04, -6.17, 0.02); Li (0.03, -8.09, -0.12); Li (-4.84, -1.46, -0.03); Li (-3.16, -2.42, 0.04); F (-1.36, -3.30, 0.00); Li (3.41, -1.32, 0.05); F (4.66, -0.16, 0.06); F (-3.37, -13.38, -0.05); F (-2.39, -11.90, 0.04); F (-1.41, -10.42, 0.12); F (1.37, -10.41, -0.01); F (2.47, -12.03, -0.01); Li (3.43, -13.46, 0.03)

Relaxed: Li8F12
Energy released: 833 kcal/mol, ±2%

Heated to 2200 K, 1.5 ps at each temperature: Li8F8 and 2 F2 (fluorine)